## Geometry, computed (gas phase, Å, at the energy minimum)

### CN(Cc1ccccc1)C(=O)CCO, C11H15NO2

Rotational constants (GHz): 1.572, 0.339, 0.311

29
CN(Cc1ccccc1)C(=O)CCO
C -0.4973 0.0871 2.0241
H 0.8156 -3.1538 1.2531
N 0.4407 0.4649 0.9873
H -0.8692 3.5629 -1.2222
H -0.7834 -2.0858 -3.2963
H 0.0487 -0.3759 2.8460
C 0.4605 -2.9192 0.2573
H -1.0185 0.9546 2.4100
C -0.6469 -3.5927 -1.7719
C -0.5941 3.8738 -0.2111
C -0.1946 -3.8924 -0.4934
H -1.2284 -0.6327 1.6502
H 1.8080 -1.0235 1.4415
H -0.3500 -4.8789 -0.0800
C 1.3599 -0.5796 0.5510
H -0.3903 2.9857 1.7332
H 1.2722 3.8598 -0.5661
H -1.6338 2.2440 0.7298
C -0.4398 -2.3201 -2.2986
H -1.3229 4.6079 0.1281
O 0.6624 4.5142 -0.2060
O 1.1024 1.8167 -0.6958
C 0.2152 -1.3513 -1.5496
C -0.6278 2.6694 0.7156
H 0.3856 -0.3626 -1.9559
H 2.1388 -0.0963 -0.0323
C 0.6711 -1.6456 -0.2624
H -1.1545 -4.3459 -2.3577
C 0.3703 1.6152 0.2720

### CN(Cc1ccccc1)C(=O)Cc1ccncc1, C15H16N2O

Rotational constants (GHz): 0.603, 0.331, 0.266

34
CN(Cc1ccccc1)C(=O)Cc1ccncc1
C -0.4581 2.7810 -2.8960
H -0.1796 -0.8343 3.0469
H -1.6476 -1.5555 2.3629
C 0.3133 -3.6133 -0.4880
H 3.3432 -2.2586 0.1836
C 2.2764 -2.4262 0.2375
C -0.0856 2.3542 -0.5642
C 0.1270 -1.8971 1.2079
C -0.7133 -1.0459 2.1252
H 1.5786 1.0224 -0.2271
C -2.0601 0.1909 0.4711
N -1.0541 0.2369 1.5137
C 1.6822 -3.3903 -0.5721
H -1.0172 3.2629 -3.6881
O 0.7621 1.2014 2.4608
C 1.2497 1.4018 -2.3132
C -0.8147 2.9831 -1.5683
C -0.4310 2.5401 0.8925
H 0.2203 3.2916 1.3351
H 2.2843 -3.9686 -1.2585
C -0.4583 -2.8691 0.3995
H 2.0663 0.7694 -2.6364
H -1.6547 3.6205 -1.3255
H -2.3940 1.1886 0.2100
C 0.9762 1.5446 -0.9585
H -2.9190 -0.3698 0.8389
H -1.5240 -3.0498 0.4682
H -1.4586 2.8898 0.9893
C 1.5050 -1.6837 1.1232
H -0.1530 -4.3663 -1.1077
C -0.1915 1.2745 1.6977
H -1.6838 -0.2966 -0.4309
H 1.9591 -0.9310 1.7538
N 0.5545 2.0021 -3.2833

### CN(Cc1ccco1)C(=O)CBr, C8H10BrNO2

Rotational constants (GHz): 1.163, 0.370, 0.328

22
CN(Cc1ccco1)C(=O)CBr
C -0.4733 -1.6520 -1.2638
C 0.0677 0.9038 0.8290
H 0.0644 1.1435 -2.7182
H -1.2225 -1.8838 0.7826
O 0.4216 -0.1206 1.6575
C -0.9073 0.5762 -0.2466
H 2.2379 2.3303 2.8299
H -1.1973 -3.3486 -0.2399
H 1.7164 -0.3144 3.2606
C -1.3695 -2.2808 -0.2156
H 0.6527 2.9882 0.6835
H 0.8794 -0.4249 -2.9234
Br -3.2471 -2.0246 -0.6585
O 0.1049 -2.3723 -2.0604
C 1.5646 1.6899 2.2895
H -1.8071 0.1299 0.1689
H -1.2093 1.5078 -0.7259
H 1.4399 0.7145 -1.6827
C 0.5653 0.3227 -2.2046
C 0.7376 2.0324 1.1699
N -0.3527 -0.2966 -1.2678
C 1.3338 0.3794 2.5359

### CN(Cc1ccco1)C(=O)CCC#N, C10H12N2O2

Rotational constants (GHz): 1.514, 0.304, 0.294

26
CN(Cc1ccco1)C(=O)CCC#N
H -1.2958 -0.5314 -2.7537
H -0.1624 1.3059 2.6435
C -0.2987 -0.9250 -2.6647
N -2.6129 0.3077 4.9537
C 0.1998 -2.1873 -3.1221
H -0.3376 -2.9542 -3.6502
H 1.8586 1.4244 -1.5280
H 1.8964 -0.7677 0.6881
C -2.4710 0.5383 3.8298
C -0.7845 0.6410 2.0437
H 0.1129 1.6825 -1.7140
N 0.6941 0.8696 0.0946
H -2.5757 1.8388 2.1969
C 0.8720 0.9984 -1.3487
C 1.8040 0.3091 0.8427
O 1.8593 -1.0863 -2.1125
H 2.7249 0.7807 0.5054
C 1.5044 -2.2285 -2.7613
C -0.5815 0.9230 0.5658
C 0.7436 -0.2975 -2.0653
O -1.5303 1.2004 -0.1537
C -2.2532 0.8224 2.4118
H -0.4646 -0.3774 2.2692
H 1.6926 0.5081 1.9029
H -2.8774 0.1623 1.8137
H 2.2829 -2.9574 -2.8878

### CN(Cc1ccco1)C(=O)CCO, C9H13NO3

Rotational constants (GHz): 1.694, 0.415, 0.377

26
CN(Cc1ccco1)C(=O)CCO
H 2.1243 0.9085 -3.7207
C 0.2486 -0.4107 -1.1548
H 2.4654 -1.1455 0.1260
N 0.3768 -0.9991 0.0630
C 1.1972 0.6395 -3.2181
H 1.7614 -0.1682 1.4292
H -1.6220 -1.5232 0.0863
O -0.6919 0.0402 2.8417
C -1.2246 1.1623 3.3976
C 1.6233 -1.0517 0.8029
C -2.1501 1.7100 2.5748
H 0.6282 1.5555 -3.0395
C -2.1992 0.8682 1.4169
O 0.4988 -0.2250 -4.0870
H 1.6081 -1.9269 1.4494
H -2.7277 2.5959 2.7683
H -0.3414 -0.3914 -3.6448
H -2.8044 0.9848 0.5356
H 2.1096 0.6539 -1.2682
H 2.1206 -0.9176 -2.0615
H -0.8508 1.4276 4.3690
H -0.6624 -2.1397 1.4457
O -0.8558 -0.2199 -1.6585
C -0.8478 -1.2772 0.8060
C 1.5183 -0.0234 -1.8887
C -1.3026 -0.1268 1.6297

### CN(Cc1ccco1)C(=O)CF, C8H10FNO2

Rotational constants (GHz): 2.095, 0.522, 0.467

22
CN(Cc1ccco1)C(=O)CF
O 0.9415 1.8417 -1.0930
H -1.4938 1.3672 -0.1691
H -1.7511 -1.1108 2.4666
C 2.3333 0.3530 -0.1783
C 0.1075 -0.4355 -1.2820
C 1.1633 0.5152 -0.8449
C -1.7830 -1.8724 1.6864
H -0.3721 -0.0648 -2.1878
O 0.3071 -2.2828 0.6650
H -2.6141 0.3285 -1.0676
C 2.0000 2.5200 -0.5721
F -3.0621 -1.8950 1.1540
H -1.5690 -2.8467 2.1135
N -0.9299 -0.6366 -0.2762
C -0.7137 -1.6086 0.6395
H -2.5656 0.2533 0.6908
C -1.9605 0.3827 -0.1970
H 1.9805 3.5865 -0.6962
H 2.7349 -0.5879 0.1532
C 2.8810 1.6641 -0.0013
H 0.5615 -1.4009 -1.4847
H 3.8044 1.9300 0.4812